A relaxed molecule, computed positions (Å). Atoms in the order of the SMILES, hydrogens last

**C=C[C@H](S/C=C/[Si](C)(C)C)B(O)O**

atom x y z
C1 -3.426 0.285 -0.858
C2 -2.961 -0.861 -0.359
C3 -2.443 -1.021 1.033
S4 -0.806 -1.802 1.062
C5 0.182 -0.519 0.389
C6 1.471 -0.658 0.055
Si7 2.495 0.741 -0.619
C8 3.107 0.291 -2.326
C9 1.444 2.282 -0.703
C10 3.962 1.025 0.503
B11 -3.440 -1.832 1.992
O12 -4.773 -1.837 1.750
O13 -3.011 -2.486 3.098
H14 -3.816 0.342 -1.863
H15 -3.422 1.195 -0.271
H16 -2.963 -1.757 -0.972
H17 -2.336 -0.032 1.495
H18 -0.343 0.424 0.270
H19 1.922 -1.640 0.188
H20 2.275 0.143 -3.015
H21 3.689 -0.632 -2.303
H22 3.747 1.077 -2.731
H23 2.026 3.115 -1.102
H24 1.083 2.575 0.283
H25 0.580 2.141 -1.355
H26 4.566 0.122 0.592
H27 4.603 1.818 0.116
H28 3.640 1.310 1.506
H29 -4.996 -1.358 0.950
H30 -2.057 -2.447 3.200

Bonds of each atom but hydrogen, with their lengths:
C1: C2 1.334, H14 1.080, H15 1.083
C2: C1 1.334, C3 1.494, H16 1.086
C3: C2 1.494, S4 1.814, B11 1.604, H17 1.097
S4: C3 1.814, C5 1.754
C5: S4 1.754, C6 1.339, H18 1.086
C6: C5 1.339, Si7 1.860, H19 1.089
Si7: C6 1.860, C8 1.868, C9 1.867, C10 1.869
C8: Si7 1.868, H20 1.090, H21 1.091, H22 1.092
C9: Si7 1.867, H23 1.092, H24 1.090, H25 1.092
C10: Si7 1.869, H26 1.090, H27 1.091, H28 1.091
B11: C3 1.604, O12 1.355, O13 1.355
O12: B11 1.355, H29 0.959
O13: B11 1.355, H30 0.960

Angles: C1–C2–C3 124°, C2–C3–S4 112°, C2–C3–B11 113°, S4–C3–B11 109°, C3–S4–C5 101°, S4–C5–C6 124°, C5–C6–Si7 123°, C6–Si7–C8 109°, C6–Si7–C9 109°, C6–Si7–C10 109°, C8–Si7–C9 110°, C8–Si7–C10 109°, C9–Si7–C10 110°, C3–B11–O12 120°, C3–B11–O13 122°, O12–B11–O13 117°